# Calculated bonds broken and formed (gas phase, 298.15 K, bond dissociation enthalpies in kJ/mol, from a machine-learned potential, ±2 kJ/mol)

CNC(=O)OCBr + Cl -> O=C(NCCl)OCBr + [H][H]; broken C-H in CNC(=O)OCBr 385.9, Cl-H in Cl 431.1; formed C-Cl in O=C(NCCl)OCBr 329.5, H-H in [H][H] 435.4; ΔH 817.0 - 764.9 = 52.1 kJ/mol

CNC(=O)OCC(F)(F)F + C -> COCC(F)(F)F + CNC=O; broken O-C in CNC(=O)OCC(F)(F)F 416.7, C-H in C 438.0; formed O-C in COCC(F)(F)F 353.5, C-H in CNC=O 394.3; ΔH 854.7 - 747.8 = 106.9 kJ/mol

CNC(=O)OCC1CC1 + [H][H] -> C1CC1 + CNC(=O)OC; broken C-C in CNC(=O)OCC1CC1 412.9, H-H in [H][H] 435.4; formed C-H in C1CC1 454.7, C-H in CNC(=O)OC 414.1; ΔH 848.3 - 868.8 = -20.5 kJ/mol